Computed bond lengths and angles (gas phase, atoms numbered as in the SMILES, hydrogens last):

C=C(C)C=[N+]=[N-]:

{"bond": "C1=C2", "length_angstrom": 1.342}
{"bond": "C2-C3", "length_angstrom": 1.500}
{"bond": "C2-C4", "length_angstrom": 1.450}
{"bond": "C4=N5", "length_angstrom": 1.303}
{"bond": "N5=N6", "length_angstrom": 1.140}

{"angle": "C1-C2-C3", "value_degrees": 122.3}
{"angle": "C1-C2-C4", "value_degrees": 120.6}
{"angle": "C3-C2-C4", "value_degrees": 117.1}
{"angle": "C2-C4-N5", "value_degrees": 120.4}
{"angle": "C4-N5-N6", "value_degrees": 179.4}

CC(C)(C)C=[N+]=[N-]:

{"bond": "C1-C2", "length_angstrom": 1.525}
{"bond": "C2-C3", "length_angstrom": 1.531}
{"bond": "C2-C4", "length_angstrom": 1.531}
{"bond": "C2-C5", "length_angstrom": 1.513}
{"bond": "C5=N6", "length_angstrom": 1.293}
{"bond": "N6=N7", "length_angstrom": 1.143}

{"angle": "C1-C2-C3", "value_degrees": 109.6}
{"angle": "C1-C2-C4", "value_degrees": 109.6}
{"angle": "C1-C2-C5", "value_degrees": 110.6}
{"angle": "C3-C2-C4", "value_degrees": 109.2}
{"angle": "C3-C2-C5", "value_degrees": 108.9}
{"angle": "C4-C2-C5", "value_degrees": 109.0}
{"angle": "C2-C5-N6", "value_degrees": 121.4}
{"angle": "C5-N6-N7", "value_degrees": 178.4}

CC(C)C=[N+]=[N-]:

{"bond": "C1-C2", "length_angstrom": 1.522}
{"bond": "C2-C3", "length_angstrom": 1.527}
{"bond": "C2-C4", "length_angstrom": 1.508}
{"bond": "C4=N5", "length_angstrom": 1.294}
{"bond": "N5=N6", "length_angstrom": 1.143}

{"angle": "C1-C2-C3", "value_degrees": 111.0}
{"angle": "C1-C2-C4", "value_degrees": 111.8}
{"angle": "C3-C2-C4", "value_degrees": 110.4}
{"angle": "C2-C4-N5", "value_degrees": 121.0}
{"angle": "C4-N5-N6", "value_degrees": 178.5}

COc1ccc(C=[N+]=[N-])cc1:

{"bond": "C1-O2", "length_angstrom": 1.413}
{"bond": "O2-C3", "length_angstrom": 1.361}
{"bond": "C3:C4", "length_angstrom": 1.396}
{"bond": "C4:C5", "length_angstrom": 1.381}
{"bond": "C5:C6", "length_angstrom": 1.402}
{"bond": "C6-C7", "length_angstrom": 1.455}
{"bond": "C7=N8", "length_angstrom": 1.299}
{"bond": "N8=N9", "length_angstrom": 1.140}
{"bond": "C6:C10", "length_angstrom": 1.393}
{"bond": "C10:C11", "length_angstrom": 1.394}
{"bond": "C11:C3", "length_angstrom": 1.391}

{"angle": "C1-O2-C3", "value_degrees": 116.7}
{"angle": "O2-C3-C4", "value_degrees": 115.9}
{"angle": "O2-C3-C11", "value_degrees": 124.6}
{"angle": "C4-C3-C11", "value_degrees": 119.5}
{"angle": "C3-C4-C5", "value_degrees": 120.3}
{"angle": "C4-C5-C6", "value_degrees": 121.0}
{"angle": "C5-C6-C7", "value_degrees": 119.1}
{"angle": "C5-C6-C10", "value_degrees": 118.1}
{"angle": "C7-C6-C10", "value_degrees": 122.8}
{"angle": "C6-C7-N8", "value_degrees": 120.3}
{"angle": "C7-N8-N9", "value_degrees": 177.1}
{"angle": "C6-C10-C11", "value_degrees": 121.3}
{"angle": "C10-C11-C3", "value_degrees": 119.8}